Tautomeric equilibria (calculated, isolated molecules, 298.15 K, ±1.9 kJ/mol)

tautomer A: tautomer B | ΔH (A to B) (kJ/mol) | ΔG (A to B) (kJ/mol)
C=C(O)CC=CC(O)=CS: CC(=O)CC=CC(=O)CS | -63.8 | -69.3
CC(=O)C=CCC(O)C=S: CC(=O)CC=CC(=O)CS | -49.8 | -54.8
C=C(O)C=CCC(=O)CS: CC(=O)CC=CC(=O)CS | -42.0 | -50.6
CC(O)=CC=CC(O)C=S: CC(=O)CC=CC(=O)CS | -83.6 | -89.5
ON=C=C1C=CN=NN1: ON=Cc1ccnnn1 | -143.5 | -139.3
O=NC=C1C=CN=NN1: ON=Cc1ccnnn1 | -60.4 | -64.0
O=NC=C1C=CNN=N1: ON=Cc1ccnnn1 | -86.4 | -86.4
O=NCc1ccnnn1: ON=Cc1ccnnn1 | -77.1 | -74.7
C#Cc1nnncc1C(=O)C=CC: C#Cc1nnncc1C(=O)CC=C | 20.4 | 21.3
C#Cc1nnncc1C(O)=CC=C: C#Cc1nnncc1C(=O)CC=C | -10.2 | -10.9
C=C(O)OCC=CC(=O)COC: COCC(=O)C=CCOC(C)=O | -108.4 | -113.1
C=C(O)OCC=CC(O)=COC: COCC(=O)C=CCOC(C)=O | -125.5 | -129.1
COC=C(O)C=CCOC(C)=O: COCC(=O)C=CCOC(C)=O | -18.2 | -18.7